Bond dissociation enthalpy by substituent (computed, gas phase, 298.15 K, machine-learned potential, ±0.02 eV)

| substituent | molecule | product | bond dissociation enthalpy (eV) |
| --- | --- | --- | --- |
| isopropyl | CC(C)CC(=O)OCC(F)(F)F | CC(C)CC(=O)O[CH]C(F)(F)F + [H] | 4.323 |
| hydroxy | O=C(CO)OCC(F)(F)F | O=C(CO)O[CH]C(F)(F)F + [H] | 4.359 |
| benzyl | O=C(CCc1ccccc1)OCC(F)(F)F | O=C(CCc1ccccc1)O[CH]C(F)(F)F + [H] | 4.327 |
| phosphonooxy | O=C(COP(=O)(O)O)OCC(F)(F)F | O=C(COP(=O)(O)O)O[CH]C(F)(F)F + [H] | 4.386 |
| H | CC(=O)OCC(F)(F)F | CC(=O)O[CH]C(F)(F)F + [H] | 4.329 |
| aminomethyl | NCCC(=O)OCC(F)(F)F | NCCC(=O)O[CH]C(F)(F)F + [H] | 4.329 |
| acetamido | CC(=O)NCC(=O)OCC(F)(F)F | CC(=O)NCC(=O)O[CH]C(F)(F)F + [H] | 4.354 |
| bromo | O=C(CBr)OCC(F)(F)F | O=C(CBr)O[CH]C(F)(F)F + [H] | 4.350 |
| methylthio | CSCC(=O)OCC(F)(F)F | CSCC(=O)O[CH]C(F)(F)F + [H] | 4.335 |
| ethynyl | C#CCC(=O)OCC(F)(F)F | C#CCC(=O)O[CH]C(F)(F)F + [H] | 4.341 |
| chloro | O=C(CCl)OCC(F)(F)F | O=C(CCl)O[CH]C(F)(F)F + [H] | 4.351 |
| azidocarbonyl | [N-]=[N+]=NC(=O)CC(=O)OCC(F)(F)F | [N-]=[N+]=NC(=O)CC(=O)O[CH]C(F)(F)F + [H] | 4.360 |
| fluoro | O=C(CF)OCC(F)(F)F | O=C(CF)O[CH]C(F)(F)F + [H] | 4.351 |
| carbamoyl | NC(=O)CC(=O)OCC(F)(F)F | NC(=O)CC(=O)O[CH]C(F)(F)F + [H] | 4.360 |
| carboxy | O=C(O)CC(=O)OCC(F)(F)F | O=C(O)CC(=O)O[CH]C(F)(F)F + [H] | 4.358 |
| vinyl | C=CCC(=O)OCC(F)(F)F | C=CCC(=O)O[CH]C(F)(F)F + [H] | 4.331 |
| methylsulfonyl | CS(=O)(=O)CC(=O)OCC(F)(F)F | CS(=O)(=O)CC(=O)O[CH]C(F)(F)F + [H] | 4.381 |
| mercapto | O=C(CS)OCC(F)(F)F | O=C(CS)O[CH]C(F)(F)F + [H] | 4.340 |
| ethyl | CCCC(=O)OCC(F)(F)F | CCCC(=O)O[CH]C(F)(F)F + [H] | 4.323 |
| cyano | N#CCC(=O)OCC(F)(F)F | N#CCC(=O)O[CH]C(F)(F)F + [H] | 4.371 |
| acetyl | CC(=O)CC(=O)OCC(F)(F)F | CC(=O)CC(=O)O[CH]C(F)(F)F + [H] | 4.349 |
| methoxycarbonyl | COC(=O)CC(=O)OCC(F)(F)F | COC(=O)CC(=O)O[CH]C(F)(F)F + [H] | 4.352 |
| trifluoromethyl | O=C(CC(F)(F)F)OCC(F)(F)F | O=C(CC(F)(F)F)O[CH]C(F)(F)F + [H] | 4.360 |
| hydroxymethyl | O=C(CCO)OCC(F)(F)F | O=C(CCO)O[CH]C(F)(F)F + [H] | 4.344 |
| phenyl | O=C(Cc1ccccc1)OCC(F)(F)F | O=C(Cc1ccccc1)O[CH]C(F)(F)F + [H] | 4.334 |
| 4-aminophenyl | Nc1ccc(CC(=O)OCC(F)(F)F)cc1 | Nc1ccc(CC(=O)O[CH]C(F)(F)F)cc1 + [H] | 4.323 |
| amino | NCC(=O)OCC(F)(F)F | NCC(=O)O[CH]C(F)(F)F + [H] | 4.333 |
| nitro | O=C(C[N+](=O)[O-])OCC(F)(F)F | O=C(C[N+](=O)[O-])O[CH]C(F)(F)F + [H] | 4.384 |
| nitroamino | O=C(CN[N+](=O)[O-])OCC(F)(F)F | O=C(CN[N+](=O)[O-])O[CH]C(F)(F)F + [H] | 4.379 |
| methyl | CCC(=O)OCC(F)(F)F | CCC(=O)O[CH]C(F)(F)F + [H] | 4.323 |
| tert-butyl | CC(C)(C)CC(=O)OCC(F)(F)F | CC(C)(C)CC(=O)O[CH]C(F)(F)F + [H] | 4.320 |
| methylsulfinyl | CS(=O)CC(=O)OCC(F)(F)F | CS(=O)CC(=O)O[CH]C(F)(F)F + [H] | 4.368 |
| cyclopropyl | O=C(CC1CC1)OCC(F)(F)F | O=C(CC1CC1)O[CH]C(F)(F)F + [H] | 4.323 |
| acetoxy | CC(=O)OCC(=O)OCC(F)(F)F | CC(=O)OCC(=O)O[CH]C(F)(F)F + [H] | 4.353 |
| dimethoxyphosphoryl | COP(=O)(CC(=O)OCC(F)(F)F)OC | COP(=O)(CC(=O)O[CH]C(F)(F)F)OC + [H] | 4.349 |
| dimethylamino | CN(C)CC(=O)OCC(F)(F)F | CN(C)CC(=O)O[CH]C(F)(F)F + [H] | 4.324 |
| methoxy | COCC(=O)OCC(F)(F)F | COCC(=O)O[CH]C(F)(F)F + [H] | 4.335 |
| formyl | O=CCC(=O)OCC(F)(F)F | O=CCC(=O)O[CH]C(F)(F)F + [H] | 4.356 |

| substituent | molecule | product | bond dissociation enthalpy (eV) |
| --- | --- | --- | --- |
| ethynyl | C#CCCC(Cl)C(F)F | C#CC[CH2] + FC(F)[CH]Cl | 3.958 |
| amino | NCCC(Cl)C(F)F | [CH2]CN + FC(F)[CH]Cl | 3.965 |
| fluoro | FCCC(Cl)C(F)F | [CH2]CF + FC(F)[CH]Cl | 3.941 |
| 2-thienyl | FC(F)C(Cl)CCc1cccs1 | FC(F)[CH]Cl + [CH2]Cc1cccs1 | 3.967 |
| H | CCC(Cl)C(F)F | [CH2]C + FC(F)[CH]Cl | 3.888 |
| methylthio | CSCCC(Cl)C(F)F | [CH2]CSC + FC(F)[CH]Cl | 3.878 |